**Conformers (calculated, isolated molecules, atoms numbered as in the SMILES, hydrogens last, ±0.004 eV)**

Clc1ccncc1C[C@@H]1C[C@@H]2CC[C@@H]3NCOC[C@H]3[C@H]12:

conformer: shape | ΔE (eV)
- 1: C6-C7-C8-C9 99°; C7-C8-C9-C10 -62° | 0.000
- 2: C6-C7-C8-C9 3°; C7-C8-C9-C10 -179° | 0.029
- 3: C6-C7-C8-C9 -114°; C7-C8-C9-C10 -169° | 0.070
- 4: C6-C7-C8-C9 104°; C7-C8-C9-C10 14° | 0.104
- 5: C6-C7-C8-C9 99°; C7-C8-C9-C10 -75° | 0.144

Clc1ccncc1C[C@@H]1C[C@@H]2CC[C@H]3NCOC[C@H]3[C@@H]12:

- 1: C6-C7-C8-C9 99°; C7-C8-C9-C10 -72° | 0.000
- 2: C6-C7-C8-C9 -97°; C7-C8-C9-C10 167° | 0.001
- 3: C6-C7-C8-C9 -95°; C7-C8-C9-C10 170° | 0.007
- 4: C6-C7-C8-C9 89°; C7-C8-C9-C10 49° | 0.019
- 5: C6-C7-C8-C9 82°; C7-C8-C9-C10 173° | 0.020

Clc1ccncc1C[C@@H]1C[C@@H]2CC[C@H]3NCOC[C@H]3[C@H]12:

- 1: C6-C7-C8-C9 2°; C7-C8-C9-C10 -75° | 0.000
- 2: C6-C7-C8-C9 32°; C7-C8-C9-C10 172° | 0.004
- 3: C6-C7-C8-C9 -109°; C7-C8-C9-C10 -176° | 0.006
- 4: C6-C7-C8-C9 97°; C7-C8-C9-C10 -63° | 0.068
- 5: C6-C7-C8-C9 -4°; C7-C8-C9-C10 -174° | 0.099